Calculated enthalpies of isomers (gas phase, 298.15 K):

C9H15FO2 (±0.9 kJ/mol)

| isomer | enthalpy above the lowest of these (kJ/mol) |
| --- | --- |
| C=C[C@H](CF)OC/C=C/COC | 0 |
| C=C[C@H](CF)OC/C=C\COC | 9 |

C7H11NO2 (±0.8 kJ/mol)

| isomer | enthalpy above the lowest of these (kJ/mol) |
| --- | --- |
| C=COC/C=C\NC(C)=O | 0 |
| C=COC/C=C/NC(C)=O | 4 |

C12H9F3O (±3 kJ/mol)

| isomer | enthalpy above the lowest of these (kJ/mol) |
| --- | --- |
| FC(F)(F)c1ccc(C2C=COC=C2)cc1 | 0 |
| O=CC1=C[C@H](c2ccc(C(F)(F)F)cc2)C1 | 49 |
| CC(=O)[C@H]1C=C1c1ccc(C(F)(F)F)cc1 | 98 |
| CC(=O)C1=C[C@H]1c1ccc(C(F)(F)F)cc1 | 121 |

C12H17F2N5O (±4 kJ/mol)

| isomer | enthalpy above the lowest of these (kJ/mol) |
| --- | --- |
| O=C(N[C@]12CCC[C@H]1CCNC2)c1nc(C(F)F)n[nH]1 | 0 |
| O=C(N[C@H]1NC[C@H]2[C@H]1CCC[C@@H]2C(F)F)n1cnnc1 | 22 |

C8H13Cl (±0.8 kJ/mol)

| isomer | enthalpy above the lowest of these (kJ/mol) |
| --- | --- |
| C=C[C@H](C)C[C@H](Cl)C=C | 0 |
| C=C[C@H](C)C[C@@H](Cl)C=C | 1 |

C9H15NO4 (±3 kJ/mol)

| isomer | enthalpy above the lowest of these (kJ/mol) |
| --- | --- |
| CC(=O)NCC(=O)OC(=O)CC(C)C | 0 |
| CC(=O)C[C@H](CNC(C)=O)OC(C)=O | 2 |
| COC(=O)N1CCC(OC(C)=O)CC1 | 15 |
| COC(=O)CN(C)C(=O)CCC(C)=O | 62 |
| NCC(=O)OC[C@H]1CC[C@H]1OCC=O | 238 |

C11H10N2O3 (±3 kJ/mol)

| isomer | enthalpy above the lowest of these (kJ/mol) |
| --- | --- |
| CC(=O)OCNC(=O)c1cccc(C#N)c1 | 0 |
| CC(=O)O[C@H](C#N)NC(=O)c1ccccc1 | 32 |

C9H19N (±1.9 kJ/mol)

| isomer | enthalpy above the lowest of these (kJ/mol) |
| --- | --- |
| CC[C@H]1CCC[C@@H](CN)C1 | 0 |
| CC(C)(C)[C@H]1CCC[C@@H]1N | 7 |
| CC(C)(C)[C@]1(C)CCCN1 | 24 |
| CC(C)(C)[C@]1(C)CCNC1 | 41 |
| CC(C)(C)[C@H]1CC[C@@H]1CN | 84 |
| CC(C)C[C@H](N)CC1CC1 | 99 |
| CC(C)[N@]1C[C@H]1C(C)(C)C | 102 |
| CC(C)(C)CNCC1CC1 | 120 |
| C[C@H](CC1CC1)CN(C)C | 155 |